Heats of reaction (calculated, isolated molecules, 298.15 K, ±0.7 kcal/mol):

reaction: type; ΔH (kcal/mol); ΔG (kcal/mol); log10 K
- CN(C)C(=O)Cc1cccs1 + O[N+](=O)[O-] ⇌ CN(C)C(=O)Cc1cc([N+](=O)[O-])cs1 + O: nitration of the aromatic ring with nitric acid; -29.0; -27.6; 20.2
- CN(C)C(=O)Cc1cccs1 + ClCl ⇌ CN(C)C(=O)Cc1ccc(Cl)s1 + Cl: chlorination of the aromatic ring; -25.2; -24.7; 18.1
- CN(C)CC(=O)N(C)CBr + N ⇌ CN(C)CC(=O)N(C)CN + Br: exchange of bromine for amino; 4.7; 5.4; -3.9
- CN(C)CC(=O)N(C)CBr + Cl ⇌ CN(C)CC(=O)N(C)CCl + Br: exchange of bromine for chlorine; 2.5; 2.4; -1.7
- CN(C)CC(=O)N(C)CC(C)(C)C + C ⇌ CC + CC(C)CN(C)C(=O)CN(C)C: exchange of groups with methane; 4.5; 2.3; -1.7
- CN(C)CC(=O)N(C)CC(C)(C)C + O ⇌ CN(C)CC(=O)O + CNCC(C)(C)C: hydrolysis of the C(=O)-N bond; 6.0; 3.7; -2.7